Computed conformers (gas phase, atoms numbered as in the SMILES, hydrogens last, ±0.1 kcal/mol):

CC(=O)OC[P@@H]N

| conformer | shape | relative energy (kcal/mol) |
| --- | --- | --- |
| 1 | C1-C2-O4-C5 -179°; C2-O4-C5-P6 177°; O4-C5-P6-N7 -46°; C5-P6-N7-H14 -102° | 0.00 |
| 2 | C1-C2-O4-C5 -179°; C2-O4-C5-P6 -179°; O4-C5-P6-N7 -51°; C5-P6-N7-H14 -161° | 0.02 |
| 3 | C1-C2-O4-C5 179°; C2-O4-C5-P6 -91°; O4-C5-P6-N7 -46°; C5-P6-N7-H14 33° | 0.03 |
| 4 | C1-C2-O4-C5 178°; C2-O4-C5-P6 103°; O4-C5-P6-N7 -48°; C5-P6-N7-H14 38° | 0.35 |
| 5 | C1-C2-O4-C5 180°; C2-O4-C5-P6 178°; O4-C5-P6-N7 81°; C5-P6-N7-H14 35° | 1.40 |

c1ccc(NCC2CC2)cc1

| conformer | shape | relative energy (kcal/mol) |
| --- | --- | --- |
| 1 | C3-C4-N5-C6 163°; C4-N5-C6-C7 -174°; N5-C6-C7-C8 81° | 0.00 |
| 2 | C3-C4-N5-C6 25°; C4-N5-C6-C7 65°; N5-C6-C7-C8 83° | 0.65 |
| 3 | C3-C4-N5-C6 -164°; C4-N5-C6-C7 169°; N5-C6-C7-C8 148° | 0.75 |
| 4 | C3-C4-N5-C6 158°; C4-N5-C6-C7 98°; N5-C6-C7-C8 45° | 1.02 |
| 5 | C3-C4-N5-C6 165°; C4-N5-C6-C7 89°; N5-C6-C7-C8 155° | 1.72 |

CC(C)(C)c1nc(/C=N/c2ccccc2C=O)n(B(O)O)n1

| conformer | shape | relative energy (kcal/mol) |
| --- | --- | --- |
| 1 | C1-C2-C5-N6 59°; N6-C7-C8-N9 179°; C8-N9-C10-C11 -56°; C14-C15-C16-O17 169°; C7-N18-B19-O20 -177°; hydrogen bond O20-H···N22 2.14 Å; hydrogen bond O21-H···N9 1.78 Å | 0.00 |
| 2 | C1-C2-C5-N6 57°; N6-C7-C8-N9 -10°; C8-N9-C10-C11 40°; C14-C15-C16-O17 -4°; C7-N18-B19-O20 -179°; hydrogen bond O20-H···N22 2.19 Å | 4.61 |
| 3 | C1-C2-C5-N6 59°; N6-C7-C8-N9 -146°; C8-N9-C10-C11 -44°; C14-C15-C16-O17 5°; C7-N18-B19-O20 3°; hydrogen bond O21-H···N22 2.17 Å | 5.19 |
| 4 | C1-C2-C5-N6 -8°; N6-C7-C8-N9 -7°; C8-N9-C10-C11 -128°; C14-C15-C16-O17 16°; C7-N18-B19-O20 1°; hydrogen bond O21-H···N22 2.20 Å | 7.12 |
| 5 | C1-C2-C5-N6 -57°; N6-C7-C8-N9 147°; C8-N9-C10-C11 -118°; C14-C15-C16-O17 11°; C7-N18-B19-O20 178°; hydrogen bond O20-H···N22 2.17 Å | 7.48 |

CC(C)(C)c1nc(/C=N\c2ccccc2C=O)n(B(O)O)n1

| conformer | shape | relative energy (kcal/mol) |
| --- | --- | --- |
| 1 | C1-C2-C5-N6 60°; N6-C7-C8-N9 114°; C8-N9-C10-C11 -61°; C14-C15-C16-O17 13°; C7-N18-B19-O20 -4°; hydrogen bond O21-H···N22 2.23 Å | 0.00 |
| 2 | C1-C2-C5-N6 179°; N6-C7-C8-N9 18°; C8-N9-C10-C11 77°; C14-C15-C16-O17 -4°; C7-N18-B19-O20 -1°; hydrogen bond O21-H···N22 2.21 Å | 0.38 |
| 3 | C1-C2-C5-N6 57°; N6-C7-C8-N9 15°; C8-N9-C10-C11 78°; C14-C15-C16-O17 -3°; C7-N18-B19-O20 0°; hydrogen bond O21-H···N22 2.21 Å | 0.41 |
| 4 | C1-C2-C5-N6 177°; N6-C7-C8-N9 116°; C8-N9-C10-C11 -51°; C14-C15-C16-O17 1°; C7-N18-B19-O20 -2°; hydrogen bond O21-H···N22 2.22 Å | 4.64 |
| 5 | C1-C2-C5-N6 178°; N6-C7-C8-N9 43°; C8-N9-C10-C11 -116°; C14-C15-C16-O17 13°; C7-N18-B19-O20 180° | 8.58 |